**Computed isomers (isolated molecules, 298.15 K)**

C14H20F3N3O2 (±0.9 kcal/mol):

isomer,relative enthalpy (kcal/mol)
CN[C@]12CC[C@H](OC(F)(F)F)[C@H]1NCC[C@H]2Oc1ccc[nH]1,31.0
CC(=O)N[C@H]1CC[C@H]2CC[C@H](C#N)[C@H]2N1[C@@H](C)OC(F)(F)F,0.0

C6H8BrNO3 (±0.5 kcal/mol):

isomer,relative enthalpy (kcal/mol)
CC(=O)ON1C[C@H](Br)CC1=O,43.1
CC(=O)O[C@H]1CC(=O)N(Br)C1,28.1
CC(=O)N[C@H]1C[C@H](Br)C(=O)O1,6.5
CC(=O)N[C@H]1C[C@H](Br)OC1=O,6.1
CC(=O)NC(=O)CCC(=O)Br,0.0

C7H13NO (±0.19 kcal/mol):

isomer,relative enthalpy (kcal/mol)
C=CC/C=C\N(C)CO,3.4
C=CC/C=C/N(C)CO,0.0

C12H18N4O2 (±0.8 kcal/mol):

isomer,relative enthalpy (kcal/mol)
CN(c1c[nH]cn1)[C@H]1C[C@H](/C=N\O)[C@@H]2COC[C@@H]21,90.4
C/C=C(/CN)c1nnnc(C(C)C)c1C(=O)OC,83.7
CC(=O)N(C)[C@]1(C#N)CC[C@H]2CCN[C@]21/C=N/O,75.0
C[C@H](NC(=O)C1CCCCC1)Oc1cncnn1,46.8
CCOc1ncnnc1NC(=O)C1CCCCC1,43.9
CC(=O)Nc1cnc(C(C)(C)C)nc1NC(C)=O,0.0